# Electron affinities of radicals (calculated, isolated molecules, 298.15 K, ±0.5 kcal/mol)

| radical | anion | electron affinity (kcal/mol) |
| --- | --- | --- |
| [CH2]C(=O)c1coc(Cl)n1 | [CH2-]C(=O)c1coc(Cl)n1 | 52.2 |
| [CH2]C(=O)c1coc(N(C)C)n1 | [CH2-]C(=O)c1coc(N(C)C)n1 | 44.4 |